Reaction thermochemistry, calculated (isolated molecules, 298.15 K, ±0.04 eV):

reaction	type	heat of reaction (eV)	ΔG (eV)
CC(C)(C)CNC(=O)c1cccc(Cl)c1 + methane, C ⇌ isobutane, CC(C)C + CCNC(=O)c1cccc(Cl)c1	exchange of groups with methane	0.254	0.144
CC(C)(C)CNC(=O)c1cccc(Cl)c1 + chlorine, ClCl ⇌ CC(C)(C)CNC(=O)c1cccc(Cl)c1Cl + hydrogen chloride, Cl	chlorination of the aromatic ring	-1.084	-1.043
CC(C)(C)CNC(=O)c1cccc(Cl)c1 + chlorine, ClCl ⇌ CC(C)(C)CNC(=O)c1cc(Cl)cc(Cl)c1 + hydrogen chloride, Cl	chlorination of the aromatic ring	-1.228	-1.198
CC(C)(C)CNC(=O)c1cccc(Cl)c1 + chlorine, ClCl ⇌ CC(C)(CCl)CNC(=O)c1cccc(Cl)c1 + hydrogen chloride, Cl	chlorination of a saturated carbon	-1.291	-1.243